**Electron affinities of radicals (computed, gas phase, 298.15 K, from a machine-learned potential, ±0.4 kcal/mol)**

radical: anion; electron affinity (kcal/mol)
[O]B(O)C(Cl)CO: [O-]B(O)C(Cl)CO; 90.4
[O]CC(Cl)C(F)(F)F: [O-]CC(Cl)C(F)(F)F; 60.4
[O]CC(Cl)C(F)F: [O-]CC(Cl)C(F)F; 63.0
[O]CC(Cl)C1CO1: [O-]CC(Cl)C1CO1; 57.5
[O]CC(Cl)Cl: [O-]CC(Cl)Cl; 59.6
[O]CC(Cl)Oc1ccccc1: [O-]CC(Cl)Oc1ccccc1; 59.8
[O]CC(Cl)c1ccncc1: [O-]CC(Cl)c1ccncc1; 62.5